**Calculated reaction enthalpies from bond strengths (isolated molecules, 298.15 K, bond dissociation enthalpies in kcal/mol, ±0.6 kcal/mol)**

CP(C)C(C=O)C=COc1ccccc1 + hydrogen sulfide (S) → O=CS + CP(C)CC=COc1ccccc1: ΔH 0.9 kcal/mol
  broken: C-C in CP(C)C(C=O)C=COc1ccccc1 68.4, S-H in hydrogen sulfide (S) 90.9
  formed: C-S in O=CS 73.9, C-H in CP(C)CC=COc1ccccc1 84.5